Conformers, computed (gas phase, atoms numbered as in the SMILES, hydrogens last, machine-learned potential, ±0.1 kcal/mol):

N[C@@H](CF)CC(=O)O

conformer: shape | ΔE (kcal/mol)
1: H9-N1-C2-C3 171°; N1-C2-C3-F4 -61°; N1-C2-C5-C6 66°; C2-C5-C6-O7 -1°; C5-C6-O8-H16 180° | 0.00
2: H9-N1-C2-C3 46°; N1-C2-C3-F4 -61°; N1-C2-C5-C6 -62°; C2-C5-C6-O7 -140°; C5-C6-O8-H16 -5°; hydrogen bond O8-H···N1 1.80 Å | 0.23
3: H9-N1-C2-C3 -54°; N1-C2-C3-F4 -56°; N1-C2-C5-C6 64°; C2-C5-C6-O7 144°; C5-C6-O8-H16 3°; hydrogen bond O8-H···N1 1.80 Å | 0.50
4: H9-N1-C2-C3 59°; N1-C2-C3-F4 -62°; N1-C2-C5-C6 -62°; C2-C5-C6-O7 2°; C5-C6-O8-H16 -179° | 0.86
5: H9-N1-C2-C3 -180°; N1-C2-C3-F4 64°; N1-C2-C5-C6 170°; C2-C5-C6-O7 -7°; C5-C6-O8-H16 179° | 1.34

N[C@@H](CF)CC1CC1

1: H9-N1-C2-C3 54°; N1-C2-C3-F4 -62°; N1-C2-C5-C6 60°; C2-C5-C6-C7 79° | 0.00
2: H9-N1-C2-C3 58°; N1-C2-C3-F4 -61°; N1-C2-C5-C6 176°; C2-C5-C6-C7 92° | 0.32
3: H9-N1-C2-C3 -61°; N1-C2-C3-F4 66°; N1-C2-C5-C6 175°; C2-C5-C6-C7 161° | 0.43
4: H9-N1-C2-C3 173°; N1-C2-C3-F4 -64°; N1-C2-C5-C6 -63°; C2-C5-C6-C7 -93° | 0.60
5: H9-N1-C2-C3 -64°; N1-C2-C3-F4 -179°; N1-C2-C5-C6 -62°; C2-C5-C6-C7 85° | 1.36

N[C@@H](CF)CCCl

1: H8-N1-C2-C3 49°; N1-C2-C3-F4 -63°; N1-C2-C5-C6 52°; C2-C5-C6-Cl7 58° | 0.00
2: H8-N1-C2-C3 -60°; N1-C2-C3-F4 -58°; N1-C2-C5-C6 61°; C2-C5-C6-Cl7 179° | 0.67
3: H8-N1-C2-C3 178°; N1-C2-C3-F4 69°; N1-C2-C5-C6 -176°; C2-C5-C6-Cl7 -58° | 1.01
4: H8-N1-C2-C3 -59°; N1-C2-C3-F4 -175°; N1-C2-C5-C6 65°; C2-C5-C6-Cl7 -178° | 1.43
5: H8-N1-C2-C3 57°; N1-C2-C3-F4 -178°; N1-C2-C5-C6 55°; C2-C5-C6-Cl7 56° | 1.54